Proton affinities (calculated, isolated molecules, 298.15 K, from a machine-learned potential, ±1.9 kJ/mol)

CC1=CCCS1(=O)=O

ion formed: atom | proton affinity (kJ/mol)
- CC1=CCCS1(=O)=[OH+]: O | 827

C=NCN

- C=[NH+]CN: N | 924
- C=NC[NH3+]: N | 901

N#CC(O)C(=O)OCC(=O)O

- [NH+]#CC(O)C(=O)OCC(=O)O: N | 788
- N#CC(O)C(=O)OCC(O)=[OH+]: O | 784
- N#CC(O)C(=[OH+])OCC(=O)O: O | 779
- N#CC(O)C(=O)[OH+]CC(=O)O: O | 714
- N#CC(O)C(=O)OCC(=O)[OH2+]: O | 713